Reaction enthalpies from bond strengths (computed, isolated molecules, 298.15 K, bond dissociation enthalpies in kJ/mol, from a machine-learned potential, ±1.9 kJ/mol):

CC=CC(F)F + water (O) → CC=CO + FCF
Broken: C-C in CC=CC(F)F 443.2, O-H in water (O) 496.4
Formed: C-O in CC=CO 455.1, C-H in FCF 425.1
ΔH = 939.6 - 880.2 = 59.4 kJ/mol

COCCN=C=O + methane (C) → CCCN=C=O + methanol (CO)
Broken: C-O in COCCN=C=O 366.9, C-H in methane (C) 438.0
Formed: C-C in CCCN=C=O 379.7, O-H in methanol (CO) 438.1
ΔH = 804.9 - 817.8 = -12.9 kJ/mol

CSc1cc(C(F)(F)F)nc(S(C)(=O)=O)n1 + chlorine (ClCl) → CS(=O)(=O)c1nc(SCCl)cc(C(F)(F)F)n1 + hydrogen chloride (Cl)
Broken: C-H in CSc1cc(C(F)(F)F)nc(S(C)(=O)=O)n1 402.8, Cl-Cl in chlorine (ClCl) 242.0
Formed: C-Cl in CS(=O)(=O)c1nc(SCCl)cc(C(F)(F)F)n1 313.2, H-Cl in hydrogen chloride (Cl) 431.1
ΔH = 644.8 - 744.3 = -99.5 kJ/mol